Computed electron affinities of radicals (gas phase, 298.15 K, from a machine-learned potential, ±2 kJ/mol)

{"radical": "C=C[CH]C(=O)C=CC(O)C(=C)C", "anion": "C=C[CH-]C(=O)C=CC(O)C(=C)C", "electron_affinity_kj_per_mol": 241}
{"radical": "CSc1ncc([O])cn1", "anion": "CSc1ncc([O-])cn1", "electron_affinity_kj_per_mol": 263}
{"radical": "C=CCC(=O)C=CC([O])C(=C)C", "anion": "C=CCC(=O)C=CC([O-])C(=C)C", "electron_affinity_kj_per_mol": 267}